Reaction enthalpies from bond strengths (calculated, gas phase, 298.15 K, bond dissociation enthalpies in kcal/mol, ±0.5 kcal/mol)

N#CC1COC(C2CC2)C1 + C → CC1COC(C2CC2)C1 + C#N
Broken: C-C in N#CC1COC(C2CC2)C1 118.0, C-H in C 104.7
Formed: C-C in CC1COC(C2CC2)C1 87.9, C-H in C#N 126.3
ΔH = 222.7 - 214.2 = 8.5 kcal/mol